Conformers (calculated, isolated molecules, atoms numbered as in the SMILES, hydrogens last, machine-learned potential, ±0.4 kJ/mol)

NC(=O)c1nc(Cc2cnns2)nc2c1[C@@H](N)CO[C@]2(O)C(N)=O

{"conformer": "1", "shape": "H25-N1-C2-O3 173°; N1-C2-C4-N5 13°; N5-C6-C7-C8 -56°; C6-C7-C8-C9 -132°; C15-C16-N17-H31 -71°; hydrogen bond N17-H···O3 2.11 Å; hydrogen bond O21-H···O24 1.95 Å", "relative_energy_kj_per_mol": 0.00}
{"conformer": "2", "shape": "H25-N1-C2-O3 4°; N1-C2-C4-N5 6°; N5-C6-C7-C8 28°; C6-C7-C8-C9 -111°; C15-C16-N17-H31 -70°; hydrogen bond N17-H···O3 2.09 Å; hydrogen bond O21-H···O24 1.94 Å", "relative_energy_kj_per_mol": 1.52}
{"conformer": "3", "shape": "H25-N1-C2-O3 5°; N1-C2-C4-N5 14°; N5-C6-C7-C8 107°; C6-C7-C8-C9 69°; C15-C16-N17-H31 -85°; hydrogen bond N17-H···O3 2.06 Å; hydrogen bond O21-H···O24 1.95 Å", "relative_energy_kj_per_mol": 2.82}
{"conformer": "4", "shape": "H25-N1-C2-O3 -5°; N1-C2-C4-N5 -14°; N5-C6-C7-C8 -128°; C6-C7-C8-C9 127°; C15-C16-N17-H31 -63°; hydrogen bond N17-H···O3 2.27 Å; hydrogen bond O21-H···N13 2.26 Å", "relative_energy_kj_per_mol": 6.74}
{"conformer": "5", "shape": "H25-N1-C2-O3 172°; N1-C2-C4-N5 15°; N5-C6-C7-C8 -112°; C6-C7-C8-C9 -71°; C15-C16-N17-H31 156°; hydrogen bond N17-H···O3 2.07 Å; hydrogen bond O21-H···O24 1.96 Å", "relative_energy_kj_per_mol": 7.35}

NC(=O)c1nc(Cl)c(C#Cc2c(CCO)cccc2B(O)O)s1

{"conformer": "1", "shape": "H24-N1-C2-O3 -180°; N1-C2-C4-N5 1°; C11-C12-C13-C14 93°; C12-C13-C14-O15 -69°; C13-C14-O15-H30 62°", "relative_energy_kj_per_mol": 0.00}
{"conformer": "2", "shape": "H24-N1-C2-O3 180°; N1-C2-C4-N5 0°; C11-C12-C13-C14 81°; C12-C13-C14-O15 63°; C13-C14-O15-H30 71°", "relative_energy_kj_per_mol": 1.97}
{"conformer": "3", "shape": "H24-N1-C2-O3 180°; N1-C2-C4-N5 0°; C11-C12-C13-C14 94°; C12-C13-C14-O15 -67°; C13-C14-O15-H30 172°", "relative_energy_kj_per_mol": 2.36}
{"conformer": "4", "shape": "H24-N1-C2-O3 180°; N1-C2-C4-N5 0°; C11-C12-C13-C14 81°; C12-C13-C14-O15 63°; C13-C14-O15-H30 -64°", "relative_energy_kj_per_mol": 7.08}
{"conformer": "5", "shape": "H24-N1-C2-O3 180°; N1-C2-C4-N5 0°; C11-C12-C13-C14 -79°; C12-C13-C14-O15 171°; C13-C14-O15-H30 64°", "relative_energy_kj_per_mol": 11.56}

NC(=O)c1nc(O)nc([C@@H](O)[C@@H]2CNCC[C@@H]2C(F)F)c1Cl

{"conformer": "1", "shape": "H23-N1-C2-O3 -7°; N1-C2-C4-N5 -20°; N5-C6-O7-H25 -1°; N8-C9-C10-O11 -19°; C9-C10-O11-H27 12°; C10 on C12 axial; C18 on C17 equatorial; hydrogen bond O11-H···N8 1.96 Å", "relative_energy_kj_per_mol": 0.00}
{"conformer": "2", "shape": "H23-N1-C2-O3 10°; N1-C2-C4-N5 28°; N5-C6-O7-H25 1°; N8-C9-C10-O11 150°; C9-C10-O11-H27 90°; C10 on C12 axial; C18 on C17 equatorial; hydrogen bond O11-H···N14 1.98 Å", "relative_energy_kj_per_mol": 1.98}
{"conformer": "3", "shape": "H23-N1-C2-O3 7°; N1-C2-C4-N5 18°; N5-C6-O7-H25 1°; N8-C9-C10-O11 -17°; C9-C10-O11-H27 9°; C10 on C12 axial; C18 on C17 equatorial; hydrogen bond O11-H···N8 1.95 Å", "relative_energy_kj_per_mol": 4.01}
{"conformer": "4", "shape": "H23-N1-C2-O3 168°; N1-C2-C4-N5 21°; N5-C6-O7-H25 0°; N8-C9-C10-O11 -19°; C9-C10-O11-H27 17°; hydrogen bond O11-H···N8 1.99 Å", "relative_energy_kj_per_mol": 12.80}
{"conformer": "5", "shape": "H23-N1-C2-O3 177°; N1-C2-C4-N5 4°; N5-C6-O7-H25 179°; N8-C9-C10-O11 -20°; C9-C10-O11-H27 17°; hydrogen bond O11-H···N8 2.00 Å", "relative_energy_kj_per_mol": 13.13}

NC(=O)c1nc(O)nc([C@@H](O)[C@@H]2CNCC[C@H]2C(F)F)c1Cl

{"conformer": "1", "shape": "H23-N1-C2-O3 170°; N1-C2-C4-N5 15°; N5-C6-O7-H25 180°; N8-C9-C10-O11 -18°; C9-C10-O11-H27 17°; C10 on C12 equatorial; C18 on C17 equatorial; hydrogen bond O11-H···N8 2.01 Å", "relative_energy_kj_per_mol": 0.00}
{"conformer": "2", "shape": "H23-N1-C2-O3 7°; N1-C2-C4-N5 19°; N5-C6-O7-H25 0°; N8-C9-C10-O11 -17°; C9-C10-O11-H27 18°; C10 on C12 equatorial; C18 on C17 equatorial; hydrogen bond O11-H···N8 2.01 Å", "relative_energy_kj_per_mol": 3.59}
{"conformer": "3", "shape": "H23-N1-C2-O3 -172°; N1-C2-C4-N5 -11°; N5-C6-O7-H25 -1°; N8-C9-C10-O11 -19°; C9-C10-O11-H27 19°; C10 on C12 equatorial; C18 on C17 equatorial; hydrogen bond O11-H···N8 2.01 Å", "relative_energy_kj_per_mol": 4.27}
{"conformer": "4", "shape": "H23-N1-C2-O3 176°; N1-C2-C4-N5 4°; N5-C6-O7-H25 1°; N8-C9-C10-O11 -45°; C9-C10-O11-H27 43°; hydrogen bond O11-H···N8 2.19 Å", "relative_energy_kj_per_mol": 15.37}
{"conformer": "5", "shape": "H23-N1-C2-O3 178°; N1-C2-C4-N5 2°; N5-C6-O7-H25 0°; N8-C9-C10-O11 -20°; C9-C10-O11-H27 19°; hydrogen bond O11-H···N8 2.00 Å", "relative_energy_kj_per_mol": 17.52}

NC(=O)c1nc(O)nc([C@@H](O)[C@H]2CNCC[C@@H]2C(F)F)c1Cl

{"conformer": "1", "shape": "H23-N1-C2-O3 -171°; N1-C2-C4-N5 -18°; N5-C6-O7-H25 0°; N8-C9-C10-O11 -14°; C9-C10-O11-H27 7°; C10 on C12 equatorial; C18 on C17 equatorial; hydrogen bond O11-H···N8 1.99 Å", "relative_energy_kj_per_mol": 0.00}
{"conformer": "2", "shape": "H23-N1-C2-O3 -177°; N1-C2-C4-N5 -4°; N5-C6-O7-H25 179°; N8-C9-C10-O11 122°; C9-C10-O11-H27 73°; C10 on C12 equatorial; C18 on C17 equatorial", "relative_energy_kj_per_mol": 9.57}
{"conformer": "3", "shape": "H23-N1-C2-O3 -1°; N1-C2-C4-N5 -3°; N5-C6-O7-H25 180°; N8-C9-C10-O11 122°; C9-C10-O11-H27 72°; C10 on C12 equatorial; C18 on C17 equatorial", "relative_energy_kj_per_mol": 11.00}
{"conformer": "4", "shape": "H23-N1-C2-O3 -172°; N1-C2-C4-N5 -11°; N5-C6-O7-H25 -180°; N8-C9-C10-O11 -108°; C9-C10-O11-H27 -71°; C10 on C12 equatorial; C18 on C17 equatorial", "relative_energy_kj_per_mol": 18.03}
{"conformer": "5", "shape": "H23-N1-C2-O3 172°; N1-C2-C4-N5 11°; N5-C6-O7-H25 1°; N8-C9-C10-O11 -20°; C9-C10-O11-H27 -159°; C10 on C12 equatorial; C18 on C17 equatorial", "relative_energy_kj_per_mol": 21.66}

NC(=O)c1nc(O)nc([C@@H](O)[C@H]2CNCC[C@H]2C(F)F)c1Cl

{"conformer": "1", "shape": "H23-N1-C2-O3 167°; N1-C2-C4-N5 21°; N5-C6-O7-H25 180°; N8-C9-C10-O11 -47°; C9-C10-O11-H27 50°; C10 on C12 axial; C18 on C17 equatorial", "relative_energy_kj_per_mol": 0.00}
{"conformer": "2", "shape": "H23-N1-C2-O3 7°; N1-C2-C4-N5 12°; N5-C6-O7-H25 178°; N8-C9-C10-O11 -15°; C9-C10-O11-H27 21°; C10 on C12 axial; C18 on C17 equatorial; hydrogen bond O11-H···N8 2.02 Å", "relative_energy_kj_per_mol": 15.45}
{"conformer": "3", "shape": "H23-N1-C2-O3 8°; N1-C2-C4-N5 19°; N5-C6-O7-H25 -178°; N8-C9-C10-O11 -61°; C9-C10-O11-H27 -157°; C10 on C12 axial; C18 on C17 equatorial", "relative_energy_kj_per_mol": 20.26}
{"conformer": "4", "shape": "H23-N1-C2-O3 171°; N1-C2-C4-N5 13°; N5-C6-O7-H25 180°; N8-C9-C10-O11 -24°; C9-C10-O11-H27 43°; C10 on C12 equatorial; C18 on C17 axial", "relative_energy_kj_per_mol": 21.82}
{"conformer": "5", "shape": "H23-N1-C2-O3 -169°; N1-C2-C4-N5 -17°; N5-C6-O7-H25 180°; N8-C9-C10-O11 126°; C9-C10-O11-H27 -146°; C10 on C12 equatorial; C18 on C17 axial", "relative_energy_kj_per_mol": 28.05}